Isomers (computed, gas phase, 298.15 K, machine-learned potential, ±1 kJ/mol)

C8H14:

isomer,ΔH relative to the lowest isomer listed (kJ/mol)
C[C@@]12CCC[C@@H]1CC2,0
C[C@@]12CCC[C@H]1CC2,100

C14H27NO3S:

isomer,ΔH relative to the lowest isomer listed (kJ/mol)
C=CCC(C)(C)[C@@H]1CC[C@H](CO)[C@@H](S(C)(=O)=O)CN1,0
C=CCC(C)(C)[C@@H]1CC[C@@H](CO)[C@H](S(C)(=O)=O)CN1,0
C=CCC(C)(C)[C@@H]1CC[C@@H](CO)[C@@H](S(C)(=O)=O)CN1,5
C=CCC(C)(C)[C@@H]1CC[C@H](CO)[C@H](S(C)(=O)=O)CN1,13